Electron affinities of radicals (computed, gas phase, 298.15 K, ±0.5 kcal/mol)

| radical | anion | electron affinity (kcal/mol) |
| --- | --- | --- |
| C#CC1C[C](C#N)CO1 | C#CC1C[C-](C#N)CO1 | 40.6 |
| C#CC1C[C](C=O)CO1 | C#CC1C[C-](C=O)CO1 | 45.9 |
| C#CC1CC(C[O])CO1 | C#CC1CC(C[O-])CO1 | 50.8 |
| [C]#CC1CC(C=C)CO1 | [C-]#CC1CC(C=C)CO1 | 74.4 |
| [C]#CC1CC(Cl)CO1 | [C-]#CC1CC(Cl)CO1 | 78.1 |
| [C]#CC1CC(C=O)CO1 | [C-]#CC1CC(C=O)CO1 | 78.3 |
| [C]#CC1CC(Br)CO1 | [C-]#CC1CC(Br)CO1 | 78.6 |
| [C]#CC1CC(CO)CO1 | [C-]#CC1CC(CO)CO1 | 79.1 |
| [C]#CC1CC(C#N)CO1 | [C-]#CC1CC(C#N)CO1 | 82.7 |